Computed positions (bohr), molecules relaxed and distorted. Atoms in the order of the SMILES, hydrogens last

## Cc1ccc(/C=C(\O)C[SiH3])cc1

Relaxed:
atom	x (bohr)	y (bohr)	z (bohr)
C1	8.711	0.061	-0.532
C2	5.903	0.401	-0.280
C3	4.220	-1.320	-1.337
C4	1.618	-0.972	-1.155
C5	0.612	1.106	0.130
C6	-2.124	1.517	0.388
C7	-3.821	-0.274	0.981
O8	-3.218	-2.737	1.457
C9	-6.594	0.148	1.194
Si10	-8.470	-1.792	-1.125
C11	2.312	2.844	1.172
C12	4.901	2.498	0.969
H13	9.460	1.250	-2.040
H14	9.185	-1.891	-0.975
H15	9.679	0.584	1.208
H16	4.945	-2.948	-2.344
H17	0.365	-2.293	-2.089
H18	-2.820	3.430	0.202
H19	-1.405	-2.904	1.460
H20	-7.222	-0.353	3.098
H21	-7.016	2.141	0.894
H22	-11.130	-0.945	-1.051
H23	-8.376	-4.501	-0.493
H24	-7.469	-1.402	-3.699
H25	1.581	4.477	2.166
H26	6.168	3.871	1.803

0.1615 hartree higher:
atom	x (bohr)	y (bohr)	z (bohr)
C1	8.536	0.073	-0.460
C2	5.929	0.670	-0.297
C3	4.194	-1.271	-1.377
C4	1.647	-0.978	-1.187
C5	0.593	1.187	0.141
C6	-1.994	1.454	0.357
C7	-3.532	-0.174	0.750
O8	-3.486	-2.423	1.551
C9	-6.514	0.106	1.025
Si10	-8.564	-1.890	-1.210
C11	2.143	3.023	1.036
C12	4.895	2.560	0.957
H13	9.219	1.170	-2.277
H14	9.309	-1.654	-0.840
H15	9.541	0.450	1.292
H16	4.936	-2.828	-2.223
H17	0.324	-2.379	-1.978
H18	-2.892	3.491	0.167
H19	-1.309	-2.895	1.429
H20	-7.337	-0.213	3.065
H21	-7.007	2.213	0.951
H22	-11.222	-1.133	-0.825
H23	-8.159	-4.664	-0.538
H24	-7.416	-1.243	-3.674
H25	1.535	4.455	2.238
H26	6.250	3.893	1.778

## CCOC(=O)/C=C/CC#N

Relaxed:
atom	x (bohr)	y (bohr)	z (bohr)
C1	-4.787	4.643	-1.902
C2	-4.366	1.856	-1.510
O3	-1.792	1.536	-0.687
C4	-1.103	-0.863	-0.258
O5	-2.489	-2.653	-0.521
C6	1.567	-0.994	0.575
C7	2.589	-3.234	1.095
C8	5.256	-3.662	1.953
C9	6.722	-1.334	2.183
N10	7.849	0.530	2.352
H11	-3.500	5.380	-3.324
H12	-4.495	5.678	-0.151
H13	-6.718	4.966	-2.537
H14	-4.640	0.775	-3.239
H15	-5.614	1.074	-0.074
H16	2.608	0.755	0.734
H17	1.427	-4.908	0.893
H18	5.257	-4.623	3.778
H19	6.222	-4.918	0.634

0.3952 hartree higher:
atom	x (bohr)	y (bohr)	z (bohr)
C1	-4.769	4.687	-1.856
C2	-4.536	2.020	-1.871
O3	-1.835	1.729	-0.545
C4	-1.088	-0.453	-0.429
O5	-2.328	-2.790	-0.302
C6	1.379	-0.863	0.670
C7	2.774	-3.225	0.921
C8	5.253	-3.550	1.725
C9	6.456	-1.458	2.202
N10	7.767	0.703	1.996
H11	-3.322	5.410	-3.411
H12	-4.653	5.269	-0.252
H13	-6.222	4.849	-2.401
H14	-4.581	1.078	-3.153
H15	-5.781	1.014	0.018
H16	2.579	0.820	0.611
H17	1.239	-4.776	1.133
H18	5.036	-4.592	3.626
H19	5.970	-5.103	0.455